Enthalpies of homolysis (calculated, isolated molecules, 298.15 K, ±0.5 kcal/mol)

**CCC(=O)OCSC**

| bond | radicals formed | enthalpy of homolysis (kcal/mol) |
| --- | --- | --- |
| C-C | [CH3] + [CH2]C(=O)OCSC | 86.7 |
| C-C | [CH2]C + CSCO[C]=O | 93.3 |
| C-O | CC[C]=O + CSC[O] | 97.1 |
| C-O | CCC([O])=O + [CH2]SC | 80.9 |
| C-S | [CH2]OC(=O)CC + C[S] | 71.9 |
| C-S | CCC(=O)OC[S] + [CH3] | 73.5 |
| C-H | [CH2]CC(=O)OCSC + [H] | 101.8 |
| C-H | C[CH]C(=O)OCSC + [H] | 93.6 |
| C-H | CCC(=O)O[CH]SC + [H] | 94.5 |
| C-H | [CH2]SCOC(=O)CC + [H] | 94.6 |

**CCC(=O)OC[N+](=O)[O-]**

| bond | radicals formed | enthalpy of homolysis (kcal/mol) |
| --- | --- | --- |
| C-C | [CH3] + [CH2]C(=O)OC[N+](=O)[O-] | 87.1 |
| C-C | [CH2]C + O=[C]OC[N+](=O)[O-] | 97.7 |
| C-O | CC[C]=O + [O]C[N+](=O)[O-] | 99.5 |
| C-O | CCC([O])=O + [CH2][N+](=O)[O-] | 87.9 |
| C-H | [CH2]CC(=O)OC[N+](=O)[O-] + [H] | 102.1 |
| C-H | C[CH]C(=O)OC[N+](=O)[O-] + [H] | 93.5 |
| C-H | CCC(=O)O[CH][N+](=O)[O-] + [H] | 99.4 |
| C-N | [CH2]OC(=O)CC + O=[N+][O-] | 59.1 |

**CCCC(=O)OCC(C)C**

| bond | radicals formed | enthalpy of homolysis (kcal/mol) |
| --- | --- | --- |
| C-C | [CH3] + [CH2]CC(=O)OCC(C)C | 89.7 |
| C-C | [CH2]C + [CH2]C(=O)OCC(C)C | 85.6 |
| C-C | [CH2]CC + CC(C)CO[C]=O | 93.3 |
| C-O | CCC[C]=O + CC(C)C[O] | 99.8 |
| C-O | CCCC([O])=O + [CH2]C(C)C | 89.9 |
| C-C | [CH2]OC(=O)CCC + C[CH]C | 88.2 |
| C-C | C[CH]COC(=O)CCC + [CH3] | 89.3 |
| C-H | [CH2]CCC(=O)OCC(C)C + [H] | 101.6 |
| C-H | C[CH]CC(=O)OCC(C)C + [H] | 99.0 |
| C-H | CC[CH]C(=O)OCC(C)C + [H] | 94.1 |
| C-H | CCCC(=O)O[CH]C(C)C + [H] | 98.3 |
| C-H | CCCC(=O)OC[C](C)C + [H] | 97.5 |
| C-H | [CH2]C(C)COC(=O)CCC + [H] | 101.8 |